Bond strengths, computed (isolated molecules, 298.15 K, ±0.6 kcal/mol):

SCOc1cccc(C2CC2)c1

bond	radicals formed	bond dissociation enthalpy (kcal/mol)
C-S	[SH] + [CH2]Oc1cccc(C2CC2)c1	71.3
C-O	[CH2]S + [O]c1cccc(C2CC2)c1	59.0
C-O	[O]CS + [c]1cccc(C2CC2)c1	99.5
C-C	SCOc1c[c]ccc1 + [CH]1CC1	111.8
S-H	[S]COc1cccc(C2CC2)c1 + [H]	86.2
C-H	S[CH]Oc1cccc(C2CC2)c1 + [H]	92.8
C-H	SCOc1[c]ccc(C2CC2)c1 + [H]	112.2
C-H	SCOc1c[c]cc(C2CC2)c1 + [H]	111.7
C-H	SCOc1cc[c]c(C2CC2)c1 + [H]	112.3
C-H	SCOc1cccc([C]2CC2)c1 + [H]	96.8
C-H	SCOc1cccc(C2[CH]C2)c1 + [H]	108.5
C-H	SCOc1[c]c(C2CC2)ccc1 + [H]	112.1

CCC(=O)Nc1cccc(S(C)(=O)=O)c1

bond	radicals formed	bond dissociation enthalpy (kcal/mol)
C-C	[CH3] + [CH2]C(=O)Nc1cccc(S(C)(=O)=O)c1	86.8
C-C	[CH2]C + CS(=O)(=O)c1cccc(N[C]=O)c1	87.9
C-N	CC[C]=O + CS(=O)(=O)c1cccc([NH])c1	84.5
C-N	CCC([NH])=O + CS(=O)(=O)c1c[c]ccc1	110.5
C-S	CCC(=O)Nc1c[c]ccc1 + C[S](=O)=O	83.3
C-S	CCC(=O)Nc1cccc([S](=O)=O)c1 + [CH3]	71.8
C-H	[CH2]CC(=O)Nc1cccc(S(C)(=O)=O)c1 + [H]	101.9
C-H	C[CH]C(=O)Nc1cccc(S(C)(=O)=O)c1 + [H]	92.9
N-H	CCC(=O)[N]c1cccc(S(C)(=O)=O)c1 + [H]	97.6
C-H	CCC(=O)Nc1[c]ccc(S(C)(=O)=O)c1 + [H]	113.5
C-H	CCC(=O)Nc1c[c]cc(S(C)(=O)=O)c1 + [H]	113.0
C-H	CCC(=O)Nc1cc[c]c(S(C)(=O)=O)c1 + [H]	115.1
C-H	[CH2]S(=O)(=O)c1cccc(NC(=O)CC)c1 + [H]	104.3
C-H	CCC(=O)Nc1[c]c(S(C)(=O)=O)ccc1 + [H]	114.3

CN(C[N+](=O)[O-])C(=O)CC(F)(F)F

bond	radicals formed	bond dissociation enthalpy (kcal/mol)
C-N	[CH3] + O=C(CC(F)(F)F)[N]C[N+](=O)[O-]	93.2
C-N	C[N]C(=O)CC(F)(F)F + [CH2][N+](=O)[O-]	90.3
C-N	C[N]C[N+](=O)[O-] + O=[C]CC(F)(F)F	94.0
C-C	CN([C]=O)C[N+](=O)[O-] + [CH2]C(F)(F)F	86.2
C-C	[CH2]C(=O)N(C)C[N+](=O)[O-] + F[C](F)F	93.2
C-F	CN(C[N+](=O)[O-])C(=O)C[C](F)F + [F]	126.7
C-H	[CH2]N(C[N+](=O)[O-])C(=O)CC(F)(F)F + [H]	96.0
C-H	CN([CH][N+](=O)[O-])C(=O)CC(F)(F)F + [H]	95.1
C-H	CN(C[N+](=O)[O-])C(=O)[CH]C(F)(F)F + [H]	100.6
C-N	[CH2]N(C)C(=O)CC(F)(F)F + O=[N+][O-]	54.3